## Tautomeric equilibria, computed (gas phase, 298.15 K, machine-learned potential, ±0.02 eV)

tautomer A	tautomer B	ΔH (A to B) (eV)	ΔG (A to B) (eV)
C=C(O)Nc1ncccc1Cl	CC(=O)Nc1ncccc1Cl	-0.752	-0.768
CC(O)=Nc1ncccc1Cl	CC(=O)Nc1ncccc1Cl	-0.198	-0.207
C=C(O)N=c1[nH]cccc1Cl	CC(=O)Nc1ncccc1Cl	-1.370	-1.386
CC(=O)N=c1[nH]cccc1Cl	CC(=O)Nc1ncccc1Cl	-0.302	-0.299